Geometry and vibrations (computed, isolated molecules, Å, at the energy minimum)

CS(=O)(=O)[C@H]1CO[C@H](C2CC2)C1, C8H14O3S

26
CS(=O)(=O)[C@H]1CO[C@H](C2CC2)C1 C8H14O3S
H -3.10 3.04 0.90
C 2.42 -1.40 1.67
H 0.14 1.07 -2.22
H -2.28 -0.21 -1.03
H 2.40 -0.39 2.04
H 2.48 -2.17 2.42
H 1.39 0.36 -0.07
O -0.45 2.57 0.03
H 3.57 -0.79 -0.14
H -3.79 1.51 0.29
H 3.66 -2.57 0.24
C -0.33 0.10 -2.00
C 0.85 -0.58 -0.19
O -2.19 2.51 -1.75
C -0.57 -0.42 0.36
H -0.59 0.17 1.27
H -2.54 1.49 1.59
C 1.63 -1.69 0.42
H -1.00 -1.40 0.56
C -1.31 0.25 -0.81
C -2.90 1.99 0.70
C 3.13 -1.64 0.36
H -0.81 -0.27 -2.90
O 0.64 -0.83 -1.57
H 1.17 -2.67 0.35
S -1.63 1.98 -0.54

Harmonic vibrations (cm^-1): 35, 54, 95, 117, 158, 189, 196, 236, 257, 314, 316, 361, 442, 462, 504, 521, 601, 646, 747, 782, 784, 835, 868, 916, 934, 947, 961, 968, 974, 1009, 1037, 1054, 1077, 1080, 1092, 1122, 1135, 1174, 1186, 1203, 1221, 1224, 1260, 1278, 1299, 1306, 1344, 1352, 1362, 1370, 1402, 1462, 1463, 1466, 1475, 1483, 1517, 1524, 2990, 3032, 3063, 3067, 3100, 3128, 3145, 3146, 3152, 3166, 3168, 3177, 3233, 3247
Zero-point energy: 574.3 kJ/mol
Entropy at 298.15 K (vibrations below 60 cm^-1 counted as 60): 456.9 J/(mol K)
Rotational constants (GHz): 1.879, 0.457, 0.421

CS(=O)(=O)[C@H]1CO[C@@H](C2CC2)C1, C8H14O3S

26
CS(=O)(=O)[C@H]1CO[C@@H](C2CC2)C1 C8H14O3S
H 1.46 1.90 -0.94
H -0.80 -0.19 1.41
H -0.44 2.70 0.96
O 2.24 2.55 1.55
H -0.18 2.44 -1.37
C -0.34 -2.38 -0.71
H -0.43 -1.60 -2.78
H -0.55 -3.31 -0.19
C -0.06 1.72 0.66
C -1.01 -2.14 -2.04
H -1.66 -2.91 -2.43
O 0.74 1.32 3.11
S 1.30 1.49 1.80
O 0.10 0.39 -1.26
C -1.11 0.61 0.73
C -1.46 -1.38 -0.83
C 2.06 -0.02 1.32
H -2.07 0.98 1.08
H 1.37 -0.85 1.47
C -1.18 0.09 -0.71
H 2.93 -0.12 1.97
C 0.40 1.70 -0.80
H -1.93 0.65 -1.27
H -2.41 -1.67 -0.41
H 0.66 -2.00 -0.60
H 2.37 0.04 0.28

Harmonic vibrations (cm^-1): 55, 66, 79, 143, 182, 199, 204, 240, 269, 306, 335, 392, 431, 462, 516, 576, 585, 669, 734, 790, 797, 814, 836, 892, 934, 953, 969, 973, 988, 1002, 1048, 1058, 1075, 1088, 1103, 1106, 1137, 1160, 1167, 1200, 1210, 1235, 1244, 1258, 1292, 1325, 1352, 1358, 1366, 1377, 1401, 1439, 1455, 1461, 1466, 1505, 1518, 1527, 2977, 3019, 3066, 3078, 3094, 3129, 3133, 3152, 3155, 3164, 3169, 3183, 3241, 3253
Zero-point energy: 575.0 kJ/mol
Entropy at 298.15 K (vibrations below 60 cm^-1 counted as 60): 451.6 J/(mol K)
Rotational constants (GHz): 1.758, 0.516, 0.493

CN(C)CNC(=O)OCCN, C6H15N3O2

26
CN(C)CNC(=O)OCCN C6H15N3O2
N -1.83 1.78 -1.48
H 0.24 -0.40 1.97
N 1.24 -2.33 -0.05
C 0.64 -1.89 -1.30
H 1.35 -1.27 -1.85
H 0.79 -3.48 1.63
H 0.04 -4.02 0.13
C -0.71 2.89 0.48
C 0.31 -3.14 0.71
H 2.26 -1.65 1.60
O -0.37 1.64 1.10
H -2.79 2.45 0.23
H -2.17 3.72 -0.81
C 0.61 0.92 0.50
C 1.77 -1.23 0.72
H -0.96 1.92 -1.98
O 1.22 1.28 -0.49
H 0.39 -2.76 -1.90
N 0.81 -0.24 1.17
H -0.62 -2.61 0.97
H -1.78 0.84 -1.10
H 2.51 -0.70 0.12
H 0.15 3.23 -0.10
H -0.27 -1.30 -1.15
C -1.94 2.74 -0.39
H -0.89 3.58 1.30

Harmonic vibrations (cm^-1): 36, 39, 77, 89, 98, 131, 221, 240, 252, 258, 272, 299, 369, 391, 420, 453, 473, 536, 634, 692, 784, 844, 849, 878, 896, 936, 1007, 1053, 1069, 1074, 1078, 1122, 1148, 1157, 1190, 1232, 1237, 1262, 1315, 1326, 1384, 1385, 1402, 1411, 1420, 1443, 1465, 1485, 1486, 1492, 1494, 1500, 1511, 1526, 1550, 1670, 1785, 2950, 2959, 3042, 3072, 3073, 3075, 3083, 3093, 3121, 3136, 3138, 3144, 3501, 3581, 3661
Zero-point energy: 601.0 kJ/mol
Entropy at 298.15 K (vibrations below 60 cm^-1 counted as 60): 471.2 J/(mol K)
Rotational constants (GHz): 1.971, 0.587, 0.538

C[S@](=O)NC(=S)NS, C2H6N2OS3

14
C[S@](=O)NC(=S)NS C2H6N2OS3
H 3.55 0.10 0.66
H -2.25 -0.89 0.98
H -3.15 -1.20 -0.54
H 1.97 2.40 -0.05
S -0.83 -1.29 -0.86
C 0.65 0.93 -0.39
N 1.73 1.47 0.25
H 0.82 -0.81 0.71
S 2.66 0.72 1.44
S -0.15 1.78 -1.56
H -2.39 0.40 -0.27
O -0.60 -2.62 -0.29
C -2.32 -0.67 -0.08
N 0.28 -0.31 0.01

Harmonic vibrations (cm^-1): 53, 92, 98, 117, 190, 226, 285, 310, 327, 375, 409, 470, 492, 564, 646, 693, 753, 857, 928, 948, 974, 1015, 1148, 1210, 1278, 1324, 1452, 1455, 1464, 1484, 2622, 3046, 3158, 3166, 3514, 3610
Zero-point energy: 243.8 kJ/mol
Entropy at 298.15 K (vibrations below 60 cm^-1 counted as 60): 420.0 J/(mol K)
Rotational constants (GHz): 1.646, 0.809, 0.592

CCc1cc([Si](C)(C)C)c(F)cc1O, C11H17FOSi

31
CCc1cc([Si](C)(C)C)c(F)cc1O C11H17FOSi
H -2.12 1.02 -2.66
H 1.81 3.24 -0.47
H -0.91 2.39 2.72
C -1.59 0.51 -1.87
H -0.21 -4.81 -1.46
H 0.45 3.52 2.82
C -1.67 -0.87 -1.72
C -0.14 2.90 2.14
H -0.77 -3.30 0.45
C -0.14 -3.73 -1.56
H 2.37 -0.22 1.97
Si 0.94 1.68 1.24
H 2.36 1.08 3.15
H -2.08 -3.35 -0.71
H -0.42 -3.47 -2.58
H 0.99 -0.02 3.06
H 0.90 -3.44 -1.41
F -0.76 2.56 -1.14
C 1.74 0.52 2.47
C 2.25 2.58 0.27
H 2.88 3.18 0.93
O -2.41 -1.64 -2.57
H -2.84 -1.08 -3.22
C -0.11 0.65 0.07
C -0.82 1.22 -0.97
C -1.05 -3.02 -0.56
H -0.65 3.57 1.43
H 2.90 1.87 -0.26
H 0.30 -1.26 0.97
C -0.23 -0.75 0.17
C -0.99 -1.53 -0.69

Harmonic vibrations (cm^-1): 36, 54, 75, 103, 109, 152, 166, 169, 177, 188, 195, 208, 215, 238, 248, 299, 313, 328, 354, 370, 426, 463, 507, 574, 608, 654, 673, 680, 702, 707, 739, 749, 765, 778, 779, 802, 844, 865, 868, 873, 927, 981, 1064, 1085, 1097, 1161, 1183, 1246, 1272, 1280, 1287, 1288, 1294, 1341, 1343, 1363, 1410, 1437, 1457, 1463, 1463, 1469, 1472, 1480, 1493, 1505, 1515, 1533, 1645, 1656, 3027, 3029, 3029, 3040, 3049, 3092, 3108, 3109, 3111, 3113, 3116, 3121, 3122, 3127, 3164, 3189, 3843
Zero-point energy: 667.8 kJ/mol
Entropy at 298.15 K (vibrations below 60 cm^-1 counted as 60): 543.9 J/(mol K)
Rotational constants (GHz): 0.985, 0.378, 0.307